Heats of reaction (computed, isolated molecules, 298.15 K, ±0.03 eV):

| reaction | type | reaction enthalpy (eV) | ΔG (eV) |
| --- | --- | --- | --- |
| CC(Cl)C(F)Cl + Cl ⇌ CC(Cl)CF + ClCl | reverse of the chlorination of a saturated carbon | 1.279 | 1.249 |
| Cc1nc(SCC=NO)cnc1NO + O ⇌ Cc1nc(SCC=O)cnc1NO + NO | reverse of the oxime formation | 0.546 | 0.482 |
| CC(=O)OC(COCCl)COC(F)(F)F + Cl ⇌ COCC(COC(F)(F)F)OC(C)=O + ClCl | reverse of the chlorination of a saturated carbon | 1.357 | 1.305 |